A relaxed molecule: calculated positions (Å); atoms in the order of the SMILES, hydrogens last

atom x y z
C1 -0.777 1.300 -2.571
C2 0.148 0.252 -1.951
C3 0.564 0.664 -0.566
N4 1.642 1.455 -0.499
C5 2.034 1.899 0.696
C6 1.379 1.590 1.879
C7 0.259 0.774 1.808
C8 -0.168 0.294 0.574
C9 -1.365 -0.616 0.475
C10 -0.987 -2.080 0.288
C11 -0.024 -2.670 1.285
O12 -1.446 -2.731 -0.624
H13 -0.277 2.265 -2.607
H14 -1.060 1.018 -3.583
H15 -1.690 1.415 -1.985
H16 -0.342 -0.720 -1.941
H17 1.051 0.166 -2.552
H18 2.913 2.532 0.703
H19 1.732 1.980 2.822
H20 -0.287 0.511 2.705
H21 -1.940 -0.547 1.402
H22 -2.020 -0.342 -0.349
H23 0.030 -3.745 1.146
H24 -0.332 -2.434 2.303
H25 0.963 -2.230 1.139

Bonds of each atom but hydrogen, with their lengths:
C1: C2 1.529, H13 1.087, H14 1.088, H15 1.091
C2: C1 1.529, C3 1.504, H16 1.089, H17 1.088
C3: C2 1.504, N4 1.339, C8 1.404
N4: C3 1.339, C5 1.334
C5: N4 1.334, C6 1.387, H18 1.083
C6: C5 1.387, C7 1.388, H19 1.080
C7: C6 1.388, C8 1.391, H20 1.083
C8: C3 1.404, C7 1.391, C9 1.507
C9: C8 1.507, C10 1.524, H21 1.093, H22 1.088
C10: C9 1.524, C11 1.506, O12 1.211
C11: C10 1.506, H23 1.085, H24 1.089, H25 1.090
O12: C10 1.211

Double bond: C10=O12
Aromatic bonds: C3:N4, C3:C8, N4:C5, C5:C6, C6:C7, C7:C8

SMILES: CCc1ncccc1CC(C)=O